# Reaction enthalpies from bond strengths, calculated (isolated molecules, 298.15 K, bond dissociation enthalpies in kcal/mol, ±0.5 kcal/mol)

C#CCC(=S)OC + hydrogen fluoride (F) → fluoroacetylene (C#CF) + COC(C)=S: ΔH 27.0 kcal/mol
  broken: C-C in C#CCC(=S)OC 111.9, F-H in hydrogen fluoride (F) 136.3
  formed: C-F in fluoroacetylene (C#CF) 129.6, C-H in COC(C)=S 91.6

CC(C)(CC(=O)O)[N+](=O)[O-] + hydrogen chloride (Cl) → O=C(O)Cl + CC(C)(C)[N+](=O)[O-]: ΔH 8.6 kcal/mol
  broken: C-C in CC(C)(CC(=O)O)[N+](=O)[O-] 92.8, Cl-H in hydrogen chloride (Cl) 103.0
  formed: C-Cl in O=C(O)Cl 84.1, C-H in CC(C)(C)[N+](=O)[O-] 103.1